Enthalpies of homolysis (computed, gas phase, 298.15 K, from a machine-learned potential, ±3 kJ/mol)

CS(=O)(=O)C(C=O)C=CCc1ccccc1:

bond	radicals formed	enthalpy of homolysis (kJ/mol)
C-H	CS(=O)(=O)C(C=O)C=CCc1cc[c]cc1 + [H] (hydrogen atom)	473.1
C-H	CS(=O)(=O)C(C=O)C=CCc1c[c]ccc1 + [H] (hydrogen atom)	471.1
C-H	CS(=O)(=O)C(C=O)C=CCc1[c]cccc1 + [H] (hydrogen atom)	471.0
C-H	CS(=O)(=O)C([C]=CCc1ccccc1)C=O + [H] (hydrogen atom)	460.7
C-H	CS(=O)(=O)C(C=O)C=[C]Cc1ccccc1 + [H] (hydrogen atom)	449.4
C-H	[CH2]S(=O)(=O)C(C=O)C=CCc1ccccc1 + [H] (hydrogen atom)	439.4
C-C	CS(=O)(=O)[CH]C=O + [CH]=CCc1ccccc1	417.2
C-H	CS(=O)(=O)C([C]=O)C=CCc1ccccc1 + [H] (hydrogen atom)	382.1
C-C	[CH]=CC(C=O)S(C)(=O)=O + [CH2]c1ccccc1 (benzyl radical)	381.7
C-C	[CH2]C=CC(C=O)S(C)(=O)=O + [c]1ccccc1 (phenyl radical)	369.1
C-H	CS(=O)(=O)[C](C=O)C=CCc1ccccc1 + [H] (hydrogen atom)	345.8
C-H	CS(=O)(=O)C(C=O)C=C[CH]c1ccccc1 + [H] (hydrogen atom)	340.3
C-S	[CH3] (methyl radical) + O=CC(C=CCc1ccccc1)[S](=O)=O	305.5
C-C	CS(=O)(=O)[CH]C=CCc1ccccc1 + [CH]=O (formyl radical)	287.9
C-S	C[S](=O)=O + O=C[CH]C=CCc1ccccc1	208.5

CS(=O)(=O)C(C=O)C=Cc1ccc(F)cc1:

bond	radicals formed	enthalpy of homolysis (kJ/mol)
C-F	CS(=O)(=O)C(C=O)C=Cc1cc[c]cc1 + [F] (fluorine atom)	530.2
C-C	[CH]=CC(C=O)S(C)(=O)=O + Fc1cc[c]cc1	497.7
C-H	CS(=O)(=O)C(C=O)C=Cc1c[c]c(F)cc1 + [H] (hydrogen atom)	482.3
C-H	CS(=O)(=O)C(C=O)C=Cc1[c]cc(F)cc1 + [H] (hydrogen atom)	471.3
C-H	CS(=O)(=O)C([C]=Cc1ccc(F)cc1)C=O + [H] (hydrogen atom)	460.6
C-H	[CH2]S(=O)(=O)C(C=O)C=Cc1ccc(F)cc1 + [H] (hydrogen atom)	439.0
C-H	CS(=O)(=O)C(C=O)C=[C]c1ccc(F)cc1 + [H] (hydrogen atom)	438.6
C-C	CS(=O)(=O)[CH]C=O + [CH]=Cc1ccc(F)cc1	412.9
C-H	CS(=O)(=O)C([C]=O)C=Cc1ccc(F)cc1 + [H] (hydrogen atom)	385.3
C-H	CS(=O)(=O)[C](C=O)C=Cc1ccc(F)cc1 + [H] (hydrogen atom)	325.7
C-S	[CH3] (methyl radical) + O=CC(C=Cc1ccc(F)cc1)[S](=O)=O	303.3
C-C	CS(=O)(=O)[CH]C=Cc1ccc(F)cc1 + [CH]=O (formyl radical)	264.5
C-S	C[S](=O)=O + O=C[CH]C=Cc1ccc(F)cc1	192.1